Acidities (calculated, isolated molecules, 298.15 K, ±2 kJ/mol):

**NC(=O)C1CN1**

ion formed	atom	deprotonation enthalpy (kJ/mol)
[NH-]C(=O)C1CN1	N	1485
NC(=O)C1C[N-]1	N	1556
NC(=O)[C-]1CN1	C	1613

**C=CCOC(=O)C(N)C(=O)O**

ion formed	atom	deprotonation enthalpy (kJ/mol)
C=CCOC(=O)C(N)C(=O)[O-]	O	1395
C=CCOC(=O)[C-](N)C(=O)O	C	1436

**C#CCNC(=O)c1cccc(NC(C)=O)c1**

ion formed	atom	deprotonation enthalpy (kJ/mol)
C#CCNC(=O)c1cccc([N-]C(C)=O)c1	N	1429
C#CC[N-]C(=O)c1cccc(NC(C)=O)c1	N	1440
C#CCNC(=O)c1cccc(NC([CH2-])=O)c1	C	1510
[C-]#CCNC(=O)c1cccc(NC(C)=O)c1	C	1536

**C=Cc1cccc(NC(=O)CO)c1**

ion formed	atom	deprotonation enthalpy (kJ/mol)
C=Cc1cccc([N-]C(=O)CO)c1	N	1415
C=Cc1cccc(NC(=O)[CH-]O)c1	C	1524

**CS(=O)(=O)C1CCN(c2ccccc2)CC1**

ion formed	atom	deprotonation enthalpy (kJ/mol)
[CH2-]S(=O)(=O)C1CCN(c2ccccc2)CC1	C	1515
CS(=O)(=O)[C-]1CCN(c2ccccc2)CC1	C	1522

**CC(CO)CCCl**

ion formed	atom	deprotonation enthalpy (kJ/mol)
CC(C[O-])CCCl	O	1535

**CC(=O)C=CCCl**

ion formed	atom	deprotonation enthalpy (kJ/mol)
[CH2-]C(=O)C=CCCl	C	1495

**COC1SCCC1N**

ion formed	atom	deprotonation enthalpy (kJ/mol)
COC1SCCC1[NH-]	N	1621

**OCCCc1cccc(O)c1**

ion formed	atom	deprotonation enthalpy (kJ/mol)
[O-]c1cccc(CCCO)c1	O	1442
[O-]CCCc1cccc(O)c1	O	1534